Acidities, calculated (isolated molecules, 298.15 K, machine-learned potential, ±1.9 kJ/mol)

**O=C(O)CCO**

ion formed: atom, deprotonation enthalpy (kJ/mol)
O=C([O-])CCO: O, 1407.5
O=C(O)[CH-]CO: C, 1515.6

**Fc1ccc(S)cc1**

Fc1ccc([S-])cc1: S, 1409.9

**NCCCCCCS**

NCCCCCC[S-]: S, 1475.0
[NH-]CCCCCCS: N, 1642.4

**C#CCC=CC=CC#N**

[C-]#CCC=CC=CC#N: C, 1545.2

**N#CCC(=O)F**

N#C[CH-]C(=O)F: C, 1369.7

**CC1CCCN1**

CC1CCC[N-]1: N, 1626.4

**C=C(C)C1NC1OC**

C=C(C)C1[N-]C1OC: N, 1564.3